Geometry, computed (gas phase, Å, at the energy minimum):

C=Cc1ccc(NO)cc1NO, C8H10N2O2

22
C=Cc1ccc(NO)cc1NO C8H10N2O2
C -0.893 -0.597 -0.733
H -1.484 -1.450 -1.030
C 0.792 0.371 0.724
H 0.987 -1.149 3.132
C -1.009 0.610 -1.420
C 1.752 0.353 1.831
H -0.282 2.619 -1.619
N 0.080 -1.937 1.041
O -0.335 -3.043 0.247
H 2.533 1.101 1.747
C -0.217 1.695 -1.068
H -2.466 2.271 -3.339
C -0.007 -0.722 0.327
H 1.302 2.387 0.261
H 2.530 -0.291 3.669
N -1.996 0.692 -2.426
H -2.038 -0.174 -2.946
C 1.758 -0.421 2.926
H 1.044 -2.123 1.294
C 0.673 1.550 -0.014
H -1.026 -3.439 0.782
O -1.697 1.698 -3.384

Rotational constants (GHz): 1.601, 0.609, 0.448

N#C[C@](N)(O)CCCO, C5H10N2O2

19
N#C[C@](N)(O)CCCO C5H10N2O2
C 0.026 -1.471 0.105
H -1.062 -0.567 -2.106
C -1.568 0.982 0.255
N -2.666 0.811 -0.066
H 0.320 -2.441 -1.787
H 0.998 2.028 1.955
H -1.061 -1.588 0.120
H 0.088 -0.470 1.991
C 0.503 -1.464 -1.336
O -0.108 -0.449 -2.135
C 0.426 -0.279 0.973
H 1.573 -1.265 -1.390
H 0.381 1.058 -1.301
C -0.117 1.103 0.577
O 0.551 1.643 -0.542
H 1.513 -0.173 0.994
H -0.250 2.923 1.418
H 0.434 -2.368 0.574
N 0.019 1.988 1.701

Rotational constants (GHz): 2.193, 1.317, 1.176